**Calculated isomers (gas phase, 298.15 K)**

C5H8O2S (±0.008 eV)

{"isomer": "C#CC[C@H](O)[S@@](C)=O", "relative_enthalpy_ev": 0.019}
{"isomer": "C#CC[C@H](O)[S@](C)=O", "relative_enthalpy_ev": 0.000}

C13H18N2 (±0.03 eV)

{"isomer": "CCc1nc2ccc(C(C)(C)C)cc2[nH]1", "relative_enthalpy_ev": 0.061}
{"isomer": "CC(C)c1ccc2nc(C(C)C)[nH]c2c1", "relative_enthalpy_ev": 0.052}
{"isomer": "CCc1ccc2nc(C(C)(C)C)[nH]c2c1", "relative_enthalpy_ev": 0.000}

C11H14O (±0.01 eV)

{"isomer": "O[C@H]1CCC[C@@H]1c1ccccc1", "relative_enthalpy_ev": 0.016}
{"isomer": "O[C@H]1CCC[C@H]1c1ccccc1", "relative_enthalpy_ev": 0.000}

C14H19N (±0.011 eV)

{"isomer": "C/N=C(/CCc1ccccc1)C1CCC1", "relative_enthalpy_ev": 0.043}
{"isomer": "C/N=C(\\CCc1ccccc1)C1CCC1", "relative_enthalpy_ev": 0.000}

C7H15NS2 (±0.009 eV)

{"isomer": "CS[C@H]1CCC[C@H](SC)N1", "relative_enthalpy_ev": 0.041}
{"isomer": "CS[C@H]1CCC[C@@H](SC)N1", "relative_enthalpy_ev": 0.000}

C5H10N2O (±0.016 eV)

{"isomer": "NC[C@H]1C[N@]1[C@H]1CO1", "relative_enthalpy_ev": 1.672}
{"isomer": "CC(=O)C[C@H]1C[N@]1N", "relative_enthalpy_ev": 1.089}
{"isomer": "COC[C@H]1CCN=N1", "relative_enthalpy_ev": 0.818}
{"isomer": "OCC[C@H]1CCN=N1", "relative_enthalpy_ev": 0.329}
{"isomer": "CC(=O)N1C[C@H]1CN", "relative_enthalpy_ev": 0.000}